# Conformers (calculated, isolated molecules, atoms numbered as in the SMILES, hydrogens last, ±0.4 kJ/mol)

## CN(C)C(CO)CO

conformer	shape	relative energy (kJ/mol)
1	C1-N2-C4-C5 37°; N2-C4-C5-O6 56°; C4-C5-O6-H18 42°; N2-C4-C7-O8 -52°; C4-C7-O8-H21 41°; hydrogen bond O6-H···O8 2.03 Å; hydrogen bond O8-H···N2 2.14 Å	0.00
2	C1-N2-C4-C5 -85°; N2-C4-C5-O6 61°; C4-C5-O6-H18 178°; N2-C4-C7-O8 -47°; C4-C7-O8-H21 33°; hydrogen bond O8-H···N2 2.08 Å	7.14
3	C1-N2-C4-C5 77°; N2-C4-C5-O6 -168°; C4-C5-O6-H18 -178°; N2-C4-C7-O8 50°; C4-C7-O8-H21 -34°; hydrogen bond O8-H···N2 2.15 Å	9.64
4	C1-N2-C4-C5 54°; N2-C4-C5-O6 -77°; C4-C5-O6-H18 -177°; N2-C4-C7-O8 -52°; C4-C7-O8-H21 36°; hydrogen bond O8-H···N2 2.16 Å	10.59
5	C1-N2-C4-C5 69°; N2-C4-C5-O6 51°; C4-C5-O6-H18 -35°; N2-C4-C7-O8 -179°; C4-C7-O8-H21 176°; hydrogen bond O6-H···N2 2.16 Å	12.65

## SCSCCl

conformer	shape	relative energy (kJ/mol)
1	H6-S1-C2-S3 61°; S1-C2-S3-C4 61°; C2-S3-C4-Cl5 67°	0.00
2	H6-S1-C2-S3 147°; S1-C2-S3-C4 -68°; C2-S3-C4-Cl5 -67°	5.22
3	H6-S1-C2-S3 65°; S1-C2-S3-C4 -176°; C2-S3-C4-Cl5 -69°	8.43
4	H6-S1-C2-S3 -67°; S1-C2-S3-C4 175°; C2-S3-C4-Cl5 -68°	8.48
5	H6-S1-C2-S3 -63°; S1-C2-S3-C4 95°; C2-S3-C4-Cl5 -71°	10.68

## CC(=O)CC[C@@H](O)Br

conformer	shape	relative energy (kJ/mol)
1	C1-C2-C4-C5 -178°; C2-C4-C5-C6 -82°; C4-C5-C6-O7 53°; C5-C6-O7-H17 33°; hydrogen bond O7-H···O3 2.00 Å	0.00
2	C1-C2-C4-C5 -178°; C2-C4-C5-C6 -68°; C4-C5-C6-O7 179°; C5-C6-O7-H17 -174°	3.23
3	C1-C2-C4-C5 -176°; C2-C4-C5-C6 66°; C4-C5-C6-O7 58°; C5-C6-O7-H17 -177°	4.49
4	C1-C2-C4-C5 175°; C2-C4-C5-C6 176°; C4-C5-C6-O7 -56°; C5-C6-O7-H17 -176°	5.57
5	C1-C2-C4-C5 -93°; C2-C4-C5-C6 -50°; C4-C5-C6-O7 -37°; C5-C6-O7-H17 59°; hydrogen bond O7-H···O3 1.90 Å	7.64